Isomers, calculated (gas phase, 298.15 K):

**C14H18N2O (±0.3 kcal/mol)**

isomer: ΔH relative to the lowest isomer listed (kcal/mol)
- O=C(Cc1ccccc1)N1CC[C@@H]2CCN[C@H]21: 15.3
- O=C(Cc1ccccc1)N1CC[C@@H]2CCN[C@@H]21: 0.0

**C16H21NO (±0.3 kcal/mol)**

- O=C(N[C@@H]1CC[C@@H]2CCC[C@H]2C1)c1ccccc1: 0.8
- O=C(N[C@@H]1CC[C@@H]2CCC[C@@H]2C1)c1ccccc1: 0.6
- O=C(N[C@@H]1CC[C@H]2CCC[C@H]2C1)c1ccccc1: 0.6
- O=C(N[C@@H]1CC[C@H]2CCC[C@@H]2C1)c1ccccc1: 0.0

**C12H20N6O5 (±0.3 kcal/mol)**

- CNC[C@@](C)(C[N+](=O)[O-])c1nc(C(=O)C/C=N/O)nn1CCO: 2.8
- CNC[C@@](C)(C[N+](=O)[O-])c1nc(C(=O)C/C=N\O)nn1CCO: 0.0

**C11H11N5O2 (±0.8 kcal/mol)**

- O=C(N[C@@H]1NCCO1)c1nnnc2ccccc12: 72.9
- C=Cc1c(CC(=O)O)cccc1Nc1nnn[nH]1: 63.1
- NCc1c(C=O)ncnc1[C@@H](O)c1ccncn1: 50.9
- COc1ccnnc1NC(=O)Nc1cccnc1: 49.4
- O=C(Oc1nc[nH]n1)[C@@H]1CCc2nccnc2C1: 37.5
- NC(=O)c1ccc(NC(=O)Nc2c[nH]cn2)cc1: 0.0

**C13H17NO4S2 (±0.3 kcal/mol)**

- CC(=O)[C@@H]1OS[C@](Nc2ccccc2)(S(C)(=O)=O)[C@@H]1C: 3.3
- CC(=O)[C@@H]1OS[C@@](Nc2ccccc2)(S(C)(=O)=O)[C@@H]1C: 2.1
- CC(=O)[C@@H]1OS[C@@](Nc2ccccc2)(S(C)(=O)=O)[C@H]1C: 1.3
- CC(=O)[C@@H]1OS[C@](Nc2ccccc2)(S(C)(=O)=O)[C@H]1C: 0.0

**C7H12O3 (±0.2 kcal/mol)**

- O=C(O)C[C@@H]1CC[C@H]1CO: 0.1
- O=C(O)C[C@@H]1CC[C@@H]1CO: 0.0

**C6H8N2O4 (±0.2 kcal/mol)**

- NC(=O)[C@@H]1C[C@H](C(N)=O)OC1=O: 0.3
- NC(=O)[C@@H]1C[C@@H](C(N)=O)OC1=O: 0.0

**C8H12O (±0.19 kcal/mol)**

- C=C/C=C\CCC(C)=O: 1.4
- C=C/C=C/CCC(C)=O: 0.0